Distorted molecules: calculated positions (Å) and forces (eV/Å, ±0.009); atoms in the order of the SMILES, hydrogens last

## C=C[C@@H](c1ccccc1)c1ccncc1

Energy above the relaxed shape: 0.158 eV

atom x y z Fx Fy Fz
C1 1.635 2.488 -0.406 -0.004 0.013 -0.007
C2 1.748 1.352 0.280 0.014 -0.013 0.011
C3 1.079 0.041 -0.051 0.017 -0.012 -0.016
C4 0.292 -0.514 1.121 0.010 0.007 -0.021
C5 -0.314 0.314 2.062 0.013 -0.061 -0.018
C6 -1.071 -0.227 3.099 1.646 -2.284 -2.553
C7 -1.225 -1.603 3.206 0.020 -0.044 -0.034
C8 -0.618 -2.439 2.274 0.010 -0.022 -0.024
C9 0.134 -1.896 1.240 -0.015 -0.002 0.037
C10 0.232 0.122 -1.303 -0.028 0.018 0.021
C11 0.746 -0.275 -2.532 -0.010 -0.013 -0.035
C12 -0.045 -0.164 -3.671 -0.012 0.008 0.011
N13 -1.291 0.313 -3.665 0.007 -0.008 -0.001
C14 -1.778 0.694 -2.480 0.052 -0.008 0.009
C15 -1.069 0.618 -1.288 0.002 -0.017 -0.022
H16 2.173 3.372 -0.098 -0.006 -0.006 0.008
H17 1.012 2.563 -1.287 0.004 0.004 0.000
H18 2.383 1.324 1.160 -0.009 -0.001 -0.006
H19 1.880 -0.677 -0.259 -0.008 0.013 0.008
H20 -0.195 1.387 1.986 0.000 -0.001 -0.001
H21 -1.498 0.376 3.763 -1.697 2.391 2.637
H22 -1.811 -2.024 4.011 0.011 0.019 -0.010
H23 -0.731 -3.511 2.352 0.003 0.002 -0.002
H24 0.603 -2.548 0.513 -0.007 -0.002 -0.002
H25 1.750 -0.670 -2.609 0.009 0.005 0.004
H26 0.341 -0.477 -4.633 -0.002 0.007 0.000
H27 -2.790 1.078 -2.485 -0.021 0.004 0.000
H28 -1.532 0.931 -0.363 0.001 0.001 0.007

## NC(=O)c1cccnc1O[N+](=O)[O-]

Energy above the relaxed shape: 6.025 eV

atom x y z Fx Fy Fz
N1 0.707 1.935 1.659 -13.436 -15.563 -9.950
C2 1.312 1.215 0.691 4.471 0.277 0.360
O3 2.583 1.235 0.565 -2.848 0.282 0.305
C4 0.603 0.291 -0.173 -2.615 -2.715 -3.844
C5 1.361 -0.337 -1.370 2.552 7.924 9.707
C6 0.754 -1.176 -2.021 -5.325 -9.826 -10.764
C7 -0.643 -1.585 -2.005 2.753 5.338 6.042
N8 -1.345 -0.985 -0.982 -2.294 -3.256 -3.446
C9 -0.902 -0.126 -0.187 8.031 2.449 0.483
O10 -1.627 0.464 0.707 -2.240 2.821 0.867
N11 -1.965 -0.427 1.934 2.480 2.431 -6.435
O12 -2.701 0.085 2.556 -6.393 3.928 6.403
O13 -1.386 -1.356 1.798 3.890 -8.298 1.221
H14 1.017 2.566 2.037 8.132 15.045 8.920
H15 -0.460 1.926 1.548 4.386 0.099 0.510
H16 2.413 -0.112 -1.411 0.040 0.170 -0.272
H17 1.241 -1.690 -2.988 -0.448 1.158 2.284
H18 -1.243 -2.143 -2.582 -1.134 -2.263 -2.391

## C=C/C=C(\C(=O)CC(=O)O)C(C)C

Energy above the relaxed shape: 11.739 eV

atom x y z Fx Fy Fz
C1 -2.597 2.462 1.762 -5.164 -1.993 2.687
C2 -2.044 1.396 1.274 2.393 -4.304 -2.692
C3 -0.708 1.289 0.581 0.664 5.298 1.284
C4 -0.063 0.192 0.097 3.341 8.238 0.456
C5 -0.785 -0.911 0.085 10.644 -5.864 1.466
O6 -1.697 -1.310 -0.357 -13.428 -1.376 -4.456
C7 0.309 -2.338 0.102 1.125 9.393 7.578
C8 0.088 -3.467 0.719 -7.177 -6.128 0.490
O9 0.477 -4.411 1.244 2.201 -1.112 1.510
O10 -1.621 -3.790 0.325 2.098 3.688 -0.421
C11 1.362 0.386 -0.551 -1.792 5.589 -4.448
C12 2.128 1.907 -0.366 -6.177 -0.416 0.624
C13 1.288 0.315 -2.219 -6.878 -3.465 4.911
H14 -2.244 3.389 1.680 1.730 3.438 -0.206
H15 -3.647 2.381 2.361 2.634 0.126 -1.705
H16 -2.448 0.372 1.163 -0.876 0.944 1.101
H17 -0.176 2.455 0.629 -1.071 -3.739 -0.382
H18 0.922 -2.381 -0.620 4.183 -0.109 -5.758
H19 1.126 -1.732 1.091 -1.431 -1.775 -2.473
H20 -1.832 -2.817 -0.028 -0.085 -3.622 0.933
H21 2.063 -0.195 -0.185 2.962 -3.511 1.571
H22 1.137 2.794 -0.908 3.576 -2.316 2.160
H23 3.070 2.074 -0.742 1.713 -0.283 -2.598
H24 2.474 1.939 0.673 -1.461 0.888 0.573
H25 0.568 1.029 -2.611 0.447 0.280 0.058
H26 0.772 -0.743 -2.404 0.692 1.962 0.093
H27 2.129 0.189 -2.681 5.140 0.170 -2.354

## S[C@@H]1C[C@H]1/C=C/CCl

Energy above the relaxed shape: 0.991 eV

atom x y z Fx Fy Fz
S1 2.014 -2.821 -1.177 -0.987 1.562 0.787
C2 0.773 -1.588 -0.420 0.877 -1.982 -3.932
C3 -0.434 -1.310 -1.298 -0.004 1.296 1.508
C4 0.589 -0.210 -0.874 1.749 -1.264 -4.010
C5 0.290 0.801 0.064 1.609 1.351 1.830
C6 -0.892 1.074 0.543 -2.950 2.693 -0.089
C7 -1.136 2.257 1.516 2.762 -1.655 0.594
Cl8 -1.850 1.469 2.953 -0.434 0.255 0.458
H9 3.036 -2.360 -0.443 0.099 -0.130 -0.094
H10 0.569 -1.854 0.520 -0.655 -0.688 3.523
H11 -0.429 -1.616 -2.315 0.172 -0.163 -0.531
H12 -1.439 -1.270 -0.823 1.037 -0.152 -0.329
H13 1.362 0.040 -1.712 -1.614 -0.202 1.536
H14 1.134 1.324 0.573 -0.416 -0.423 -0.662
H15 -1.829 0.710 0.065 0.836 -0.080 0.579
H16 -0.124 2.682 1.900 -1.788 -0.553 -0.921
H17 -1.787 3.037 1.175 -0.293 0.133 -0.246